# Conformers, computed (isolated molecules, atoms numbered as in the SMILES, hydrogens last, ±0.1 kcal/mol)

## O=C([SiH3])/C=C\[C@@H](O)CO

conformer: shape | energy above the lowest (kcal/mol)
1: O1-C2-C4-C5 -19°; C4-C5-C6-O7 69°; C5-C6-O7-H16 -72°; C5-C6-C8-O9 -180°; C6-C8-O9-H19 47°; hydrogen bond O7-H···O1 1.94 Å; hydrogen bond O9-H···O7 2.24 Å | 0.00
2: O1-C2-C4-C5 17°; C4-C5-C6-O7 156°; C5-C6-O7-H16 163°; C5-C6-C8-O9 -175°; C6-C8-O9-H19 -78°; hydrogen bond O7-H···O9 2.25 Å | 0.66
3: O1-C2-C4-C5 18°; C4-C5-C6-O7 156°; C5-C6-O7-H16 167°; C5-C6-C8-O9 -174°; C6-C8-O9-H19 175°; hydrogen bond O7-H···O9 2.19 Å | 1.55
4: O1-C2-C4-C5 -19°; C4-C5-C6-O7 67°; C5-C6-O7-H16 -70°; C5-C6-C8-O9 56°; C6-C8-O9-H19 73°; hydrogen bond O7-H···O1 1.93 Å | 1.77
5: O1-C2-C4-C5 -20°; C4-C5-C6-O7 68°; C5-C6-O7-H16 -70°; C5-C6-C8-O9 59°; C6-C8-O9-H19 -178°; hydrogen bond O7-H···O1 1.94 Å | 1.89

19
O=C([SiH3])/C=C\[C@@H](O)CO conformer 1, 0.00 kcal/mol
O 1.7742 0.1236 -0.6247
C 1.3573 1.1099 -0.0204
Si 2.3811 2.7213 -0.2268
C 0.1410 1.0770 0.8164
C -0.8194 0.1410 0.7353
C -0.8183 -1.0476 -0.1906
O 0.1809 -1.9923 0.1605
C -2.1331 -1.7943 -0.1108
O -2.1351 -2.9103 -0.9679
H 3.7224 2.4549 0.3176
H 2.4524 3.0075 -1.6680
H 1.7531 3.8469 0.4911
H 0.0142 1.9047 1.5032
H -1.6790 0.2481 1.3897
H -0.6592 -0.7084 -1.2194
H 1.0193 -1.5802 -0.0864
H -2.9525 -1.1452 -0.4177
H -2.2991 -2.0942 0.9306
H -1.3002 -3.3624 -0.8117

19
O=C([SiH3])/C=C\[C@@H](O)CO conformer 2, 0.66 kcal/mol
O -1.2825 0.7605 -0.6107
C -1.4989 -0.4247 -0.3759
Si -3.3058 -1.0218 -0.6259
C -0.4456 -1.3430 0.1013
C 0.7282 -0.9498 0.6239
C 1.2225 0.4505 0.7587
O 2.1787 0.4629 1.8036
C 1.8713 0.9303 -0.5351
O 2.4408 2.2176 -0.3348
H -4.1443 -0.2902 0.3381
H -3.4349 -2.4756 -0.4057
H -3.6929 -0.6817 -2.0046
H -0.6822 -2.3994 0.0817
H 1.4140 -1.7016 0.9977
H 0.3881 1.1210 0.9872
H 2.6743 1.2815 1.6986
H 2.6986 0.2698 -0.7900
H 1.1409 0.9328 -1.3421
H 1.7296 2.8610 -0.3660

19
O=C([SiH3])/C=C\[C@@H](O)CO conformer 3, 1.55 kcal/mol
O 1.3821 0.6230 0.7046
C 1.6097 0.1096 -0.3857
Si 3.3940 0.3073 -1.0656
C 0.5682 -0.5969 -1.1594
C -0.7527 -0.4656 -0.9559
C -1.4318 0.3456 0.0984
O -2.7279 0.6459 -0.3921
C -1.5386 -0.4304 1.4001
O -2.3280 0.3817 2.2629
H 3.6165 1.7428 -1.3066
H 3.5855 -0.4495 -2.3189
H 4.3158 -0.1878 -0.0303
H 0.9109 -1.2016 -1.9898
H -1.4375 -0.9812 -1.6193
H -0.8699 1.2608 0.3023
H -3.2259 0.9774 0.3616
H -2.0328 -1.3877 1.2128
H -0.5413 -0.5944 1.8070
H -2.4961 -0.0990 3.0738

19
O=C([SiH3])/C=C\[C@@H](O)CO conformer 4, 1.77 kcal/mol
O 1.8345 0.3778 0.6575
C 1.2819 1.1931 -0.0802
Si 2.4375 2.4220 -0.9965
C -0.1772 1.2241 -0.2840
C -1.0096 0.2027 -0.0172
C -0.6175 -1.1219 0.5900
O -0.1969 -0.9924 1.9314
C -1.8004 -2.0725 0.6036
O -2.3353 -2.2582 -0.6960
H 3.2791 1.6277 -1.9067
H 3.2649 3.0911 0.0198
H 1.6605 3.4155 -1.7620
H -0.5759 2.1230 -0.7379
H -2.0578 0.3250 -0.2649
H 0.1851 -1.5590 -0.0193
H 0.6513 -0.5317 1.8870
H -2.5960 -1.6419 1.2097
H -1.4978 -3.0151 1.0609
H -1.7304 -2.8095 -1.1952

## C=Cc1cccc(C(F)F)c1

1: C1-C2-C3-C4 170°; C6-C7-C8-F9 -153° | 0.00
2: C1-C2-C3-C4 7°; C6-C7-C8-F9 33° | 0.05

19
C=Cc1cccc(C(F)F)c1 conformer 1, 0.00 kcal/mol
C 0.3959 2.7201 1.6046
C 1.1225 2.0317 0.7196
C 0.7313 0.7778 0.0619
C 1.5131 0.2881 -0.9860
C 1.1699 -0.8847 -1.6486
C 0.0397 -1.5944 -1.2680
C -0.7450 -1.1184 -0.2186
C -1.9359 -1.9102 0.2367
F -2.8713 -1.0964 0.7924
F -2.5216 -2.5391 -0.8161
C -0.4014 0.0514 0.4428
H -0.5874 2.4005 1.9190
H 0.7737 3.6368 2.0313
H 2.0928 2.4188 0.4308
H 2.3952 0.8386 -1.2862
H 1.7817 -1.2430 -2.4638
H -0.2402 -2.5017 -1.7830
H -1.6913 -2.6739 0.9750
H -1.0217 0.3980 1.2563

19
C=Cc1cccc(C(F)F)c1 conformer 2, 0.05 kcal/mol
C 0.3746 -2.5339 -2.2838
C 0.8339 -1.7938 -1.2709
C 0.1131 -0.7145 -0.5831
C -1.2322 -0.4216 -0.8303
C -1.8689 0.6056 -0.1514
C -1.1793 1.3637 0.7902
C 0.1559 1.0785 1.0483
C 0.9243 1.9160 2.0276
F 0.1113 2.3522 3.0251
F 1.9183 1.1910 2.6041
C 0.7950 0.0494 0.3650
H 0.9876 -3.3080 -2.7197
H -0.6098 -2.3901 -2.7063
H 1.8368 -1.9823 -0.9050
H -1.7885 -1.0064 -1.5488
H -2.9108 0.8140 -0.3479
H -1.6776 2.1553 1.3299
H 1.3843 2.7957 1.5772
H 1.8318 -0.1708 0.5798

## O=C(N[C@@H]1Cc2nccnc2CS1)c1nnno1

1: O1-C2-N3-C4 0°; C2-N3-C4-C5 -77°; O1-C2-C14-N15 -179° | 0.00
2: O1-C2-N3-C4 -6°; C2-N3-C4-C5 66°; O1-C2-C14-N15 176° | 1.18
3: O1-C2-N3-C4 3°; C2-N3-C4-C5 -89°; O1-C2-C14-N15 177° | 1.33
4: O1-C2-N3-C4 0°; C2-N3-C4-C5 -78°; O1-C2-C14-N15 0° | 2.66

## C=C[C@@H](O)OC/C=C/C(=C)C

1: C1-C2-C3-O4 17°; C2-C3-O4-H16 55°; C2-C3-O5-C6 168°; C3-O5-C6-C7 -72°; O5-C6-C7-C8 119° | 0.00
2: C1-C2-C3-O4 -126°; C2-C3-O4-H16 54°; C2-C3-O5-C6 169°; C3-O5-C6-C7 -73°; O5-C6-C7-C8 120° | 0.08
3: C1-C2-C3-O4 16°; C2-C3-O4-H16 55°; C2-C3-O5-C6 168°; C3-O5-C6-C7 177°; O5-C6-C7-C8 -1° | 0.61
4: C1-C2-C3-O4 -125°; C2-C3-O4-H16 54°; C2-C3-O5-C6 170°; C3-O5-C6-C7 -179°; O5-C6-C7-C8 -1° | 0.67
5: C1-C2-C3-O4 17°; C2-C3-O4-H16 54°; C2-C3-O5-C6 170°; C3-O5-C6-C7 94°; O5-C6-C7-C8 118° | 1.42

## C=C[C@@H](O)OC/C=C\C(=C)C

1: C1-C2-C3-O4 16°; C2-C3-O4-H16 55°; C2-C3-O5-C6 169°; C3-O5-C6-C7 -74°; O5-C6-C7-C8 118° | 0.00
2: C1-C2-C3-O4 16°; C2-C3-O4-H16 56°; C2-C3-O5-C6 169°; C3-O5-C6-C7 -72°; O5-C6-C7-C8 133° | 0.49
3: C1-C2-C3-O4 16°; C2-C3-O4-H16 54°; C2-C3-O5-C6 169°; C3-O5-C6-C7 177°; O5-C6-C7-C8 144° | 0.65
4: C1-C2-C3-O4 -125°; C2-C3-O4-H16 53°; C2-C3-O5-C6 171°; C3-O5-C6-C7 -180°; O5-C6-C7-C8 -157° | 1.18
5: C1-C2-C3-O4 107°; C2-C3-O4-H16 53°; C2-C3-O5-C6 172°; C3-O5-C6-C7 -178°; O5-C6-C7-C8 -159° | 2.03

## O/N=C/c1c(NO)c(B(O)O)cc2ncncc12

1: H19-O1-N2-C3 -178°; N2-C3-C4-C5 -152°; C4-C5-N6-O7 56°; C5-N6-O7-H22 58°; C5-C8-B9-O10 -158°; hydrogen bond N6-H···O11 1.98 Å | 0.00
2: H19-O1-N2-C3 2°; N2-C3-C4-C5 16°; C4-C5-N6-O7 143°; C5-N6-O7-H22 110°; C5-C8-B9-O10 -42°; hydrogen bond N6-H···N2 1.90 Å; hydrogen bond O7-H···O10 2.12 Å | 3.53
3: H19-O1-N2-C3 0°; N2-C3-C4-C5 140°; C4-C5-N6-O7 -110°; C5-N6-O7-H22 -114°; C5-C8-B9-O10 -163° | 4.00
4: H19-O1-N2-C3 -3°; N2-C3-C4-C5 -14°; C4-C5-N6-O7 58°; C5-N6-O7-H22 -95°; C5-C8-B9-O10 1°; hydrogen bond N6-H···O10 1.92 Å; hydrogen bond O7-H···N2 1.81 Å | 4.68